# Exchange of bromine for chlorine with Cl by substituent, computed (gas phase, 298.15 K, from a machine-learned potential, ±0.6 kcal/mol)

{"substituent": "bromo", "molecule": "BrC(Br)Cc1ccccc1", "product": "ClC(Br)Cc1ccccc1 + Br", "reaction_enthalpy_kcal_per_mol": 1.6}
{"substituent": "ethyl", "molecule": "CCC(Br)Cc1ccccc1", "product": "CCC(Cl)Cc1ccccc1 + Br", "reaction_enthalpy_kcal_per_mol": 1.9}
{"substituent": "hydroxymethyl", "molecule": "OCC(Br)Cc1ccccc1", "product": "OCC(Cl)Cc1ccccc1 + Br", "reaction_enthalpy_kcal_per_mol": 2.0}
{"substituent": "H", "molecule": "BrCCc1ccccc1", "product": "ClCCc1ccccc1 + Br", "reaction_enthalpy_kcal_per_mol": 2.2}
{"substituent": "acetyl", "molecule": "CC(=O)C(Br)Cc1ccccc1", "product": "CC(=O)C(Cl)Cc1ccccc1 + Br", "reaction_enthalpy_kcal_per_mol": 2.5}